Calculated acidities (isolated molecules, 298.15 K, machine-learned potential, ±0.5 kcal/mol)

**CON1CCC(S(C)(=O)=O)CC1**

ion formed                   atom  deprotonation enthalpy (kcal/mol)
[CH2-]S(=O)(=O)C1CCN(OC)CC1  C     363.0
CON1CC[C-](S(C)(=O)=O)CC1    C     365.5

**CON1CCC(S)CC1**

ion formed        atom  deprotonation enthalpy (kcal/mol)
CON1CCC([S-])CC1  S     349.9

**CON1CCC([N+](=O)[O-])CC1**

ion formed                   atom  deprotonation enthalpy (kcal/mol)
CON1CC[C-]([N+](=O)[O-])CC1  C     353.3

**CS(=O)(=O)C1CCN(Br)CC1**

ion formed                   atom  deprotonation enthalpy (kcal/mol)
[CH2-]S(=O)(=O)C1CCN(Br)CC1  C     360.1
CS(=O)(=O)[C-]1CCN(Br)CC1    C     361.5

**CS(=O)(=O)C1CCN(CN)CC1**

ion formed                   atom  deprotonation enthalpy (kcal/mol)
[CH2-]S(=O)(=O)C1CCN(CN)CC1  C     363.6
CS(=O)(=O)[C-]1CCN(CN)CC1    C     366.0
CS(=O)(=O)C1CCN(C[NH-])CC1   N     383.0

**CS(=O)(=O)C1CCN(CO)CC1**

ion formed                   atom  deprotonation enthalpy (kcal/mol)
CS(=O)(=O)C1CCN(C[O-])CC1    O     361.8
[CH2-]S(=O)(=O)C1CCN(CO)CC1  C     363.0
CS(=O)(=O)[C-]1CCN(CO)CC1    C     365.2

**CS(=O)(=O)C1CCN(Cc2ccccc2)CC1**

ion formed                          atom  deprotonation enthalpy (kcal/mol)
[CH2-]S(=O)(=O)C1CCN(Cc2ccccc2)CC1  C     364.0
CS(=O)(=O)[C-]1CCN(Cc2ccccc2)CC1    C     366.4